Conformers, calculated (gas phase, atoms numbered as in the SMILES, hydrogens last, ±0.4 kJ/mol):

NC[C@H]1Nc2ncncc2[C@@H]1NO:

conformer: shape | relative energy (kJ/mol)
1: H14-N1-C2-C3 -167°; N1-C2-C3-N4 58°; C10-C11-N12-O13 -169°; C11-N12-O13-H24 -125° | 0.0
2: H14-N1-C2-C3 63°; N1-C2-C3-N4 -59°; C10-C11-N12-O13 -68°; C11-N12-O13-H24 117° | 4.6
3: H14-N1-C2-C3 -164°; N1-C2-C3-N4 62°; C10-C11-N12-O13 -170°; C11-N12-O13-H24 -127° | 5.5
4: H14-N1-C2-C3 -166°; N1-C2-C3-N4 57°; C10-C11-N12-O13 74°; C11-N12-O13-H24 -120° | 5.7
5: H14-N1-C2-C3 -174°; N1-C2-C3-N4 -62°; C10-C11-N12-O13 -170°; C11-N12-O13-H24 -125° | 6.2

NC[C@H]1O[C@@H](C(=O)c2ccccc2)CCS1:

1: H17-N1-C2-C3 57°; N1-C2-C3-O4 -56°; O4-C5-C6-O7 -145°; C5-C6-C8-C9 14°; C2 on C3 equatorial; C6 on C5 equatorial | 0.0
2: H17-N1-C2-C3 -73°; N1-C2-C3-O4 178°; O4-C5-C6-O7 -144°; C5-C6-C8-C9 -170°; C2 on C3 equatorial; C6 on C5 equatorial | 10.5
3: H17-N1-C2-C3 60°; N1-C2-C3-O4 176°; O4-C5-C6-O7 18°; C5-C6-C8-C9 -168°; C2 on C3 equatorial; C6 on C5 equatorial | 12.2
4: H17-N1-C2-C3 170°; N1-C2-C3-O4 63°; O4-C5-C6-O7 123°; C5-C6-C8-C9 -11° | 12.8
5: H17-N1-C2-C3 -52°; N1-C2-C3-O4 60°; O4-C5-C6-O7 127°; C5-C6-C8-C9 -14° | 15.0

NC[C@H]1O[C@H](S)C[C@H]2CCC[C@H]21:

1: H13-N1-C2-C3 61°; N1-C2-C3-O4 62°; O4-C5-S6-H19 64°; C2 on C3 equatorial; S6 on C5 axial; C9 on C8 equatorial; C11 on C12 axial | 0.0
2: H13-N1-C2-C3 61°; N1-C2-C3-O4 177°; O4-C5-S6-H19 64°; C2 on C3 equatorial; S6 on C5 axial; C9 on C8 equatorial; C11 on C12 axial | 4.5
3: H13-N1-C2-C3 -57°; N1-C2-C3-O4 66°; O4-C5-S6-H19 -87°; C2 on C3 equatorial; S6 on C5 axial; C9 on C8 equatorial; C11 on C12 axial | 4.5
4: H13-N1-C2-C3 -166°; N1-C2-C3-O4 178°; O4-C5-S6-H19 63°; C2 on C3 equatorial; S6 on C5 axial; C9 on C8 equatorial; C11 on C12 axial | 4.8
5: H13-N1-C2-C3 63°; N1-C2-C3-O4 62°; O4-C5-S6-H19 175°; C2 on C3 equatorial; S6 on C5 axial; C9 on C8 equatorial; C11 on C12 axial | 9.1

NC[C@H]1O[C@H](S)C[C@@H]2CCC[C@H]21:

1: H13-N1-C2-C3 69°; N1-C2-C3-O4 51°; O4-C5-S6-H19 -68°; C2 on C3 axial; S6 on C5 equatorial; C9 on C8 equatorial; C11 on C12 equatorial | 0.0
2: H13-N1-C2-C3 178°; N1-C2-C3-O4 -60°; O4-C5-S6-H19 59° | 6.4
3: H13-N1-C2-C3 174°; N1-C2-C3-O4 151°; O4-C5-S6-H19 64°; C2 on C3 axial; S6 on C5 equatorial; C9 on C8 equatorial; C11 on C12 equatorial | 6.7
4: H13-N1-C2-C3 -60°; N1-C2-C3-O4 61°; O4-C5-S6-H19 56° | 7.7